**Calculated reaction enthalpies from bond strengths (gas phase, 298.15 K, bond dissociation enthalpies in kJ/mol, machine-learned potential, ±2 kJ/mol)**

C=Cc1ccccc1Br + hydrogen bromide (Br) → bromine (BrBr) + styrene (C=Cc1ccccc1); broken Br-C in C=Cc1ccccc1Br 338.3, Br-H in hydrogen bromide (Br) 364.7; formed Br-Br in bromine (BrBr) 192.5, C-H in styrene (C=Cc1ccccc1) 469.1; ΔH 703.0 - 661.6 = 41.4 kJ/mol